# Tautomeric equilibria (computed, isolated molecules, 298.15 K, from a machine-learned potential, ±0.4 kcal/mol)

tautomer A	tautomer B	ΔH (A to B) (kcal/mol)	ΔG (A to B) (kcal/mol)	B at equilibrium (%)
NC1CNCC(=C(O)O)C1	NC1CNCC(C(=O)O)C1	-25.9	-25.1	>99
NC1CN=C2SN=NC21	NC1CNc2snnc21	-10.1	-10.2	>99
NC1CN=C2SNN=C21	NC1CNc2snnc21	-10.5	-10.0	>99